# Computed conformers of CS(=O)(=O)C[C@@H](CC=O)C(N)=O (gas phase, atoms numbered as in the SMILES, hydrogens last, from a machine-learned potential, ±0.4 kJ/mol)

| conformer | shape | relative energy (kJ/mol) |
| --- | --- | --- |
| 1 | C1-S2-C5-C6 -76°; S2-C5-C6-C7 142°; C5-C6-C7-C8 -69°; C6-C7-C8-O9 -1°; C5-C6-C10-N11 67°; hydrogen bond N11-H···O3 1.92 Å | 0.00 |
| 2 | C1-S2-C5-C6 -180°; S2-C5-C6-C7 134°; C5-C6-C7-C8 61°; C6-C7-C8-O9 -20°; C5-C6-C10-N11 49°; hydrogen bond N11-H···O4 1.97 Å | 4.59 |
| 3 | C1-S2-C5-C6 73°; S2-C5-C6-C7 79°; C5-C6-C7-C8 -158°; C6-C7-C8-O9 -2°; C5-C6-C10-N11 160°; hydrogen bond N11-H···O9 2.06 Å | 6.41 |
| 4 | C1-S2-C5-C6 -111°; S2-C5-C6-C7 -59°; C5-C6-C7-C8 -150°; C6-C7-C8-O9 -11°; C5-C6-C10-N11 -178°; hydrogen bond N11-H···O9 2.01 Å | 8.25 |
| 5 | C1-S2-C5-C6 90°; S2-C5-C6-C7 176°; C5-C6-C7-C8 -68°; C6-C7-C8-O9 -3°; C5-C6-C10-N11 109° | 8.90 |